Computed reaction enthalpies from bond strengths (isolated molecules, 298.15 K, bond dissociation enthalpies in kJ/mol, ±3 kJ/mol):

C#CCC(O)CC(=O)CCC(C)=O + ClCl (chlorine) → C#CCC(O)CC(=O)CCl + CC(=O)CCl
Broken: C-C in C#CCC(O)CC(=O)CCC(C)=O 341, Cl-Cl in ClCl (chlorine) 242
Formed: C-Cl in C#CCC(O)CC(=O)CCl 319, C-Cl in CC(=O)CCl 319
ΔH = 583 - 638 = -55 kJ/mol

COc1ccc(COCOCCCl)cc1 + O (water) → OCOCCCl + COc1ccc(CO)cc1
Broken: C-O in COc1ccc(COCOCCCl)cc1 375, O-H in O (water) 496
Formed: C-O in OCOCCCl 410, O-H in COc1ccc(CO)cc1 440
ΔH = 871 - 850 = 21 kJ/mol